Conformers of O=C(O)[C@H](Br)CC[N+](=O)[O-], calculated (gas phase, atoms numbered as in the SMILES, hydrogens last, ±0.4 kJ/mol)

conformer	shape	ΔE (kJ/mol)
1	O1-C2-O3-H11 -1°; O1-C2-C4-Br5 101°; C2-C4-C6-C7 -61°; C4-C6-C7-N8 -60°; C6-C7-N8-O9 87°	0.00
2	O1-C2-O3-H11 2°; O1-C2-C4-Br5 -103°; C2-C4-C6-C7 -174°; C4-C6-C7-N8 66°; C6-C7-N8-O9 -97°	7.03
3	O1-C2-O3-H11 -2°; O1-C2-C4-Br5 100°; C2-C4-C6-C7 -179°; C4-C6-C7-N8 175°; C6-C7-N8-O9 -84°	7.53
4	O1-C2-O3-H11 4°; O1-C2-C4-Br5 45°; C2-C4-C6-C7 54°; C4-C6-C7-N8 -83°; C6-C7-N8-O9 -11°	7.91
5	O1-C2-O3-H11 -3°; O1-C2-C4-Br5 103°; C2-C4-C6-C7 -64°; C4-C6-C7-N8 -173°; C6-C7-N8-O9 85°	8.54